**Calculated geometry and vibrations of CCCOC(=O)OCCF, C6H11FO3 (gas phase, Å, at the energy minimum)**

21
C6H11FO3
H 0.754 -2.380 -1.460
H 2.480 -2.159 0.351
F -2.224 2.577 -2.066
C 0.055 0.843 0.384
C 0.805 -3.094 -0.641
H -2.480 3.767 -0.466
H -2.439 2.016 -0.147
O 0.152 1.682 -0.650
C 1.459 -2.466 0.581
H -0.211 -3.418 -0.412
H -0.342 -1.525 1.323
H 1.366 -3.962 -0.981
H -0.060 3.604 -1.182
C -0.519 2.932 -0.463
H -0.353 3.293 0.550
H 1.521 -3.193 1.393
O 0.721 -0.263 0.080
O -0.533 1.058 1.413
C 0.697 -1.274 1.106
C -1.996 2.825 -0.723
H 1.146 -0.865 2.009

Harmonic vibrations (cm^-1): 31, 51, 85, 91, 118, 167, 182, 229, 277, 310, 378, 441, 493, 543, 723, 780, 810, 884, 895, 913, 928, 964, 1033, 1088, 1110, 1139, 1149, 1174, 1185, 1284, 1285, 1314, 1321, 1336, 1388, 1410, 1422, 1434, 1447, 1481, 1488, 1505, 1512, 1518, 1522, 1794, 3043, 3047, 3061, 3067, 3086, 3089, 3116, 3121, 3133, 3133, 3155
Zero-point energy: 109.6 kcal/mol
Entropy at 298.15 K (vibrations below 60 cm^-1 counted as 60): 441.5 J/(mol K)
Rotational constants (GHz): 2.748, 0.562, 0.511